## Computed isomers (gas phase, 298.15 K)

### C15H23ClN2O3S (±0.9 kcal/mol)

isomer	ΔH relative to the lowest isomer listed (kcal/mol)
CN(C)c1ccc(OC[C@H]2CC[C@@H](Cl)CN2)c(S(C)(=O)=O)c1	27.7
CC(=O)N(C[C@]12CCCS[C@H]1CCN2)[C@@H]1C[C@@H](Cl)[C@H]1C(=O)O	0.0

### C6H8BrClO (±0.19 kcal/mol)

isomer	ΔH relative to the lowest isomer listed (kcal/mol)
O=C1CC[C@H](Cl)C[C@@H]1Br	2.0
O=C1CC[C@H](Cl)C[C@H]1Br	0.0

### C7H6F3NO2 (±0.2 kcal/mol)

isomer	ΔH relative to the lowest isomer listed (kcal/mol)
FC(F)(F)O[N@]1C[C@@H]1c1ccco1	0.6
FC(F)(F)O[N@]1C[C@H]1c1ccco1	0.0